Calculated bond dissociation enthalpies (isolated molecules, 298.15 K, some bonds left out, machine-learned potential, ±0.02 eV)

**CC(C)C(C(N)=O)(N(C)C12CCC1CSC2)S(N)(=O)=O**

bond: radicals formed, bond dissociation enthalpy (eV)
C-C: [CH3] + C[CH]C(C(N)=O)(N(C)C12CCC1CSC2)S(N)(=O)=O, 3.455
C-C: C[CH]C + CN([C](C(N)=O)S(N)(=O)=O)C12CCC1CSC2, 2.851
C-C: CC(C)[C](N(C)C12CCC1CSC2)S(N)(=O)=O + N[C]=O, 2.993
C-N: CC(C)C([C]=O)(N(C)C12CCC1CSC2)S(N)(=O)=O + [NH2], 4.253
C-N: CC(C)[C](C(N)=O)S(N)(=O)=O + C[N]C12CCC1CSC2, 2.685
C-N: CC(C)C([N]C12CCC1CSC2)(C(N)=O)S(N)(=O)=O + [CH3], 3.123
C-N: C[N]C(C(N)=O)(C(C)C)S(N)(=O)=O + C1CC2CSC[C]12, 3.116
C-S: CC(C)[C](C(N)=O)N(C)C12CCC1CSC2 + N[S](=O)=O, 2.150
C-H: [CH2]C(C)C(C(N)=O)(N(C)C12CCC1CSC2)S(N)(=O)=O + [H], 4.303
C-H: C[C](C)C(C(N)=O)(N(C)C12CCC1CSC2)S(N)(=O)=O + [H], 4.029
N-H: CC(C)C(C([NH])=O)(N(C)C12CCC1CSC2)S(N)(=O)=O + [H], 4.976
C-H: [CH2]N(C12CCC1CSC2)C(C(N)=O)(C(C)C)S(N)(=O)=O + [H], 4.056
C-H: CC(C)C(C(N)=O)(N(C)C12[CH]CC1CSC2)S(N)(=O)=O + [H], 4.345
C-H: CC(C)C(C(N)=O)(N(C)C12C[CH]C1CSC2)S(N)(=O)=O + [H], 4.374
C-H: CC(C)C(C(N)=O)(N(C)C12CC[C]1CSC2)S(N)(=O)=O + [H], 4.390
C-H: CC(C)C(C(N)=O)(N(C)C12CCC1[CH]SC2)S(N)(=O)=O + [H], 3.842
C-H: CC(C)C(C(N)=O)(N(C)C12[CH]SCC1CC2)S(N)(=O)=O + [H], 3.868
N-H: CC(C)C(C(N)=O)(N(C)C12CCC1CSC2)S([NH])(=O)=O + [H], 4.326

**CC(C)C(C)S(=O)(=O)c1c[nH]c([N+](=O)[O-])c1**

C-C: [CH3] + C[CH]C(C)S(=O)(=O)c1c[nH]c([N+](=O)[O-])c1, 3.704
C-C: C[CH]C + C[CH]S(=O)(=O)c1c[nH]c([N+](=O)[O-])c1, 3.761
C-C: CC(C)[CH]S(=O)(=O)c1c[nH]c([N+](=O)[O-])c1 + [CH3], 3.848
C-S: C[CH]C(C)C + O=[N+]([O-])c1cc([S](=O)=O)c[nH]1, 3.130
C-S: CC(C)C(C)[S](=O)=O + O=[N+]([O-])c1c[c]c[nH]1, 3.780
C-H: [CH2]C(C)C(C)S(=O)(=O)c1c[nH]c([N+](=O)[O-])c1 + [H], 4.404
C-H: C[C](C)C(C)S(=O)(=O)c1c[nH]c([N+](=O)[O-])c1 + [H], 4.096
C-H: C[C](C(C)C)S(=O)(=O)c1c[nH]c([N+](=O)[O-])c1 + [H], 4.139
C-H: [CH2]C(C(C)C)S(=O)(=O)c1c[nH]c([N+](=O)[O-])c1 + [H], 4.391
C-H: CC(C)C(C)S(=O)(=O)c1[c][nH]c([N+](=O)[O-])c1 + [H], 5.316
N-H: CC(C)C(C)S(=O)(=O)C1=C[N]C([N+](=O)[O-])=C1 + [H], 4.463
C-H: CC(C)C(C)S(=O)(=O)c1[c]c([N+](=O)[O-])[nH]c1 + [H], 5.335

**CC(C)C(CO)(Oc1nc(NN)ns1)C(N)=O**

C-C: [CH3] + C[CH]C(CO)(Oc1nc(NN)ns1)C(N)=O, 3.753
C-C: C[CH]C + NNc1nsc(O[C](CO)C(N)=O)n1, 3.515
C-C: CC(C)[C](Oc1nc(NN)ns1)C(N)=O + [CH2]O, 3.491
C-O: [CH2]C(Oc1nc(NN)ns1)(C(N)=O)C(C)C + [OH], 4.098
C-O: CC(C)[C](CO)C(N)=O + NNc1nsc([O])n1, 2.220
C-O: CC(C)C([O])(CO)C(N)=O + NNc1n[c]sn1, 4.401
C-N: CC(C)C(CO)(Oc1n[c]ns1)C(N)=O + [NH]N, 3.890
N-N: CC(C)C(CO)(Oc1nc([NH])ns1)C(N)=O + [NH2], 2.452
C-C: CC(C)[C](CO)Oc1nc(NN)ns1 + N[C]=O, 3.554
C-N: CC(C)C([C]=O)(CO)Oc1nc(NN)ns1 + [NH2], 4.231
C-H: [CH2]C(C)C(CO)(Oc1nc(NN)ns1)C(N)=O + [H], 4.322
C-H: C[C](C)C(CO)(Oc1nc(NN)ns1)C(N)=O + [H], 4.101
C-H: CC(C)C([CH]O)(Oc1nc(NN)ns1)C(N)=O + [H], 3.957
O-H: CC(C)C(C[O])(Oc1nc(NN)ns1)C(N)=O + [H], 4.523
N-H: CC(C)C(CO)(Oc1nc([N]N)ns1)C(N)=O + [H], 3.379
N-H: CC(C)C(CO)(Oc1nc(N[NH])ns1)C(N)=O + [H], 3.492
N-H: CC(C)C(CO)(Oc1nc(NN)ns1)C([NH])=O + [H], 4.772

**CC(C)C(F)CSc1nnns1**

C-C: [CH3] + C[CH]C(F)CSc1nnns1, 3.852
C-C: C[CH]C + F[CH]CSc1nnns1, 3.856
C-F: CC(C)[CH]CSc1nnns1 + [F], 4.899
C-C: CC(C)[CH]F + [CH2]Sc1nnns1, 3.754
C-S: [CH2]C(F)C(C)C + [S]c1nnns1, 3.308
C-S: CC(C)C(F)C[S] + [c]1nnns1, 4.024
C-H: [CH2]C(C)C(F)CSc1nnns1 + [H], 4.402
C-H: C[C](C)C(F)CSc1nnns1 + [H], 4.200
C-H: CC(C)[C](F)CSc1nnns1 + [H], 4.220
C-H: CC(C)C(F)[CH]Sc1nnns1 + [H], 4.188

**CC(C)C(F)Nc1cn[nH]c1**

C-C: [CH3] + C[CH]C(F)Nc1cn[nH]c1, 3.885
C-C: C[CH]C + F[CH]Nc1cn[nH]c1, 3.914
C-F: CC(C)[CH]Nc1cn[nH]c1 + [F], 4.926
C-N: CC(C)[CH]F + [NH]c1cn[nH]c1, 3.409
C-N: CC(C)C([NH])F + [c]1cn[nH]c1, 4.586
C-H: [CH2]C(C)C(F)Nc1cn[nH]c1 + [H], 4.430
C-H: C[C](C)C(F)Nc1cn[nH]c1 + [H], 4.234
C-H: CC(C)[C](F)Nc1cn[nH]c1 + [H], 4.314
N-H: CC(C)C(F)[N]c1cn[nH]c1 + [H], 3.772
C-H: CC(C)C(F)Nc1[c]n[nH]c1 + [H], 5.107
N-H: CC(C)C(F)NC1=C[N]N=C1 + [H], 4.119
C-H: CC(C)C(F)Nc1[c][nH]nc1 + [H], 5.116

**CC(C)C(N)(O)C1CC1**

C-C: [CH3] + C[CH]C(N)(O)C1CC1, 3.823
C-C: C[CH]C + N[C](O)C1CC1, 3.560
C-N: CC(C)[C](O)C1CC1 + [NH2], 3.767
C-O: CC(C)[C](N)C1CC1 + [OH], 4.068
C-C: CC(C)[C](N)O + [CH]1CC1, 4.094
C-H: [CH2]C(C)C(N)(O)C1CC1 + [H], 4.371
C-H: C[C](C)C(N)(O)C1CC1 + [H], 4.199
N-H: CC(C)C([NH])(O)C1CC1 + [H], 4.388
O-H: CC(C)C(N)([O])C1CC1 + [H], 4.488
C-H: CC(C)C(N)(O)[C]1CC1 + [H], 4.632
C-H: CC(C)C(N)(O)C1[CH]C1 + [H], 4.669

**CC(C)C(O)Cc1cc[nH]c1**

C-C: [CH3] + C[CH]C(O)Cc1cc[nH]c1, 3.853
C-C: C[CH]C + O[CH]Cc1cc[nH]c1, 3.708
C-O: CC(C)[CH]Cc1cc[nH]c1 + [OH], 4.229
C-C: CC(C)[CH]O + [CH2]c1cc[nH]c1, 3.337
C-C: [CH2]C(O)C(C)C + [c]1cc[nH]c1, 4.814
C-H: [CH2]C(C)C(O)Cc1cc[nH]c1 + [H], 4.409
C-H: C[C](C)C(O)Cc1cc[nH]c1 + [H], 4.218
C-H: CC(C)[C](O)Cc1cc[nH]c1 + [H], 4.095
O-H: CC(C)C([O])Cc1cc[nH]c1 + [H], 4.651
C-H: CC(C)C(O)[CH]c1cc[nH]c1 + [H], 3.913
C-H: CC(C)C(O)Cc1[c]c[nH]c1 + [H], 5.176
C-H: CC(C)C(O)Cc1c[c][nH]c1 + [H], 5.186
N-H: CC(C)C(O)CC1=C[N]C=C1 + [H], 4.107
C-H: CC(C)C(O)Cc1[c][nH]cc1 + [H], 5.205